## Proton affinities, computed (isolated molecules, 298.15 K, ±0.02 eV)

### CC(=O)CC(=O)N(C)CNC(C)=O

ion formed	atom	proton affinity (eV)
CC(=O)CC(=[OH+])N(C)CNC(C)=O	O	9.837
CC(=O)CC(=O)N(C)CNC(C)=[OH+]	O	9.799

### CC(=O)CC(=O)N(C)CO

ion formed	atom	proton affinity (eV)
CC(=O)CC(=[OH+])N(C)CO	O	9.506

### CC(=O)CC(=O)N(C)CS

ion formed	atom	proton affinity (eV)
CC(=O)CC(=[OH+])N(C)CS	O	9.563

### CC(=O)CC(=O)N(C)CS(C)(=O)=O

ion formed	atom	proton affinity (eV)
CC(=O)CC(=[OH+])N(C)CS(C)(=O)=O	O	9.474
CC(=O)CC(=O)N(C)CS(C)(=O)=[OH+]	O	9.068

### CC(=O)CC(=O)N(C)CS(C)=O

ion formed	atom	proton affinity (eV)
CC(=O)CC(=O)N(C)CS(C)=[OH+]	O	9.793
CC(=O)CC(=[OH+])N(C)CS(C)=O	O	9.682

### CC(=O)CC(=O)N(C)C[N+](=O)[O-]

ion formed	atom	proton affinity (eV)
CC(=O)CC(=[OH+])N(C)C[N+](=O)[O-]	O	9.207

### CC(=O)CC(=O)N(C)C[SiH3]

ion formed	atom	proton affinity (eV)
CC(=O)CC(=[OH+])N(C)C[SiH3]	O	9.763

### CC(=O)CCC(=O)N(C)CCC#N

ion formed	atom	proton affinity (eV)
CC(=O)CCC(=[OH+])N(C)CCC#N	O	9.808
CC(=O)CCC(=O)N(C)CCC#[NH+]	N	8.545